## Calculated tautomers (gas phase, 298.15 K, machine-learned potential, ±0.5 kcal/mol)

tautomer A              tautomer B              ΔH (A to B) (kcal/mol)  ΔG (A to B) (kcal/mol)  B at equilibrium (%)
C=C(O)NCS(=O)(=O)NCC#N  CC(=O)NCS(=O)(=O)NCC#N  -24.7                   -25.3                   >99
CC(O)=NCS(=O)(=O)NCC#N  CC(=O)NCS(=O)(=O)NCC#N  -13.3                   -13.6                   >99